Reaction enthalpies from bond strengths, calculated (gas phase, 298.15 K, bond dissociation enthalpies in kJ/mol, machine-learned potential, ±3 kJ/mol):

O=C(C(=O)C1CCC1)c1ccncc1 + Cl (hydrogen chloride) → Clc1ccncc1 + O=CC(=O)C1CCC1
Broken: C-C in O=C(C(=O)C1CCC1)c1ccncc1 393, Cl-H in Cl (hydrogen chloride) 431
Formed: C-Cl in Clc1ccncc1 402, C-H in O=CC(=O)C1CCC1 369
ΔH = 824 - 771 = 53 kJ/mol